Reaction enthalpies from bond strengths (calculated, isolated molecules, 298.15 K, bond dissociation enthalpies in kcal/mol, ±0.5 kcal/mol):

CC=CN=[N+]=[N-] + [H][H] -> C + C=CN=[N+]=[N-]; broken C-C in CC=CN=[N+]=[N-] 103.6, H-H in [H][H] 104.1; formed C-H in C 104.7, C-H in C=CN=[N+]=[N-] 113.0; ΔH 207.7 - 217.7 = -10.0 kcal/mol

OCCC(=S)COC(F)(F)F + N -> NO + CCC(=S)COC(F)(F)F; broken O-C in OCCC(=S)COC(F)(F)F 94.5, N-H in N 107.2; formed O-N in NO 63.6, C-H in CCC(=S)COC(F)(F)F 101.7; ΔH 201.7 - 165.3 = 36.4 kcal/mol

CC(=O)NCC(=O)NCCO + CCl -> CC(=O)NCC(=O)N(C)CCO + Cl; broken N-H in CC(=O)NCC(=O)NCCO 107.9, C-Cl in CCl 83.6; formed N-C in CC(=O)NCC(=O)N(C)CCO 89.0, H-Cl in Cl 103.0; ΔH 191.5 - 192.0 = -0.5 kcal/mol